Geometry (calculated, gas phase, Å, at the energy minimum):

16
C4H6BN3O2
B 1.73 -0.95 0.79
O 2.92 -1.20 0.20
N -2.72 0.73 0.68
H -3.37 1.39 0.28
H 1.61 -0.02 -1.92
O 1.49 -1.28 2.08
C -1.55 0.57 0.00
C 0.70 0.15 -1.36
C -0.40 0.77 -1.93
H -0.38 1.11 -2.96
H 3.54 -1.63 0.79
H 0.59 -1.01 2.31
N -0.55 -0.03 0.66
C 0.59 -0.24 -0.03
N -1.53 0.99 -1.27
H -2.68 0.67 1.68
SMILES: Nc1nccc(B(O)O)n1

22
C8H11N3
C -1.13 -0.01 -0.58
H -3.14 -1.64 -1.21
H -0.08 -1.84 -1.08
H -1.30 -1.24 1.21
C 0.32 2.03 -0.31
C -1.96 -0.83 0.44
N 2.99 -0.21 1.69
H -1.77 0.70 -1.10
H -0.40 2.64 -0.83
H -1.01 -1.24 -2.48
H -2.23 -2.92 -0.39
H 1.75 3.61 0.02
H 2.90 -1.21 1.60
C 1.51 2.56 0.17
N 2.42 1.83 0.81
C 0.11 0.67 -0.10
H -2.81 -0.34 0.91
H 3.92 0.17 1.79
C -2.23 -1.87 -0.67
C -0.98 -1.32 -1.40
C 2.11 0.54 0.98
N 1.00 -0.08 0.55
SMILES: Nc1nccc(C2CCC2)n1

16
C5H7N3O
O -0.13 2.15 1.86
H -1.10 -2.70 -1.12
H -2.05 -1.36 0.78
C -0.64 -1.78 -0.80
H 2.37 -0.35 -2.57
H 2.46 1.06 -1.58
C -0.50 0.13 0.57
H 0.56 2.06 1.19
H -1.99 1.38 1.44
N 0.45 -1.41 -1.47
N 0.59 0.53 -0.08
C -0.97 1.04 1.68
C 1.02 -0.27 -1.07
H -1.03 0.46 2.61
C -1.17 -1.04 0.25
N 2.16 0.11 -1.70
SMILES: Nc1nccc(CO)n1

23
C10H8N2O2S
C 2.78 2.33 -1.72
C 3.23 1.17 -2.29
C 2.42 0.06 -1.96
S 1.37 2.08 -0.78
H -3.16 -0.81 2.10
C -1.97 0.82 2.75
H -0.51 -3.59 -0.69
H 4.11 1.11 -2.92
C -0.55 -2.55 -0.41
H -3.15 0.58 1.01
C 1.37 0.40 -1.14
H -0.65 1.38 1.52
C -1.50 -0.72 0.74
N -0.57 0.08 0.22
N 0.39 -1.77 -0.94
H -2.28 -2.73 0.87
C 0.35 -0.48 -0.59
H 2.58 -0.96 -2.28
C -1.53 -2.07 0.45
O -2.47 0.83 3.84
H 3.20 3.31 -1.81
O -0.95 1.61 2.42
C -2.52 -0.07 1.63
SMILES: O=C(O)Cc1ccnc(-c2cccs2)n1

19
C7H6F2N2O2
H 2.54 -0.16 0.53
C -1.35 -0.80 0.01
C -0.82 -0.62 -2.16
H -1.10 -0.76 -3.20
C 1.99 0.64 0.03
C -2.34 -1.23 1.07
C 0.69 0.08 -0.47
C 0.41 -0.07 -1.83
H 0.41 0.84 1.81
N -0.20 -0.29 0.45
C 1.87 1.78 1.04
H -3.29 -1.52 0.63
F -2.54 -0.22 1.95
N -1.71 -0.99 -1.25
O 0.95 1.63 2.00
O 2.61 2.73 1.00
F -1.83 -2.28 1.76
H 2.60 1.01 -0.80
H 1.12 0.24 -2.58
SMILES: O=C(O)Cc1ccnc(C(F)F)n1

26
C10H12N2O2
H 2.21 -1.90 -0.45
H 0.97 -3.10 0.00
H -2.45 -0.29 -0.02
H 2.68 -0.22 1.60
C 1.94 -0.91 1.98
C -0.11 2.15 -1.56
C 1.19 1.71 -1.35
C 1.56 -2.25 0.35
C 2.32 -2.38 1.68
H 1.83 -3.07 2.36
H 2.02 2.19 -1.85
H -0.34 2.97 -2.22
C -2.56 1.87 -0.97
H 3.38 -2.62 1.64
H -0.13 -1.39 1.44
H -2.71 2.57 -1.80
C 0.78 -1.06 0.96
H 1.67 -0.64 3.00
N -0.82 0.46 -0.05
O -4.55 0.87 -1.82
C -1.11 1.48 -0.87
C 0.47 0.10 0.08
N 1.49 0.70 -0.54
H -2.83 2.39 -0.05
O -3.33 -0.37 -0.43
C -3.57 0.74 -1.13
SMILES: O=C(O)Cc1ccnc(C2CCC2)n1